**Conformers of CN(C)C(O)(O)CO, calculated (isolated molecules, atoms numbered as in the SMILES, hydrogens last, from a machine-learned potential, ±0.1 kcal/mol)**

conformer  shape                                                                                                                        relative energy (kcal/mol)
1          C1-N2-C4-O5 51°; N2-C4-O5-H15 -164°; N2-C4-O6-H16 -61°; N2-C4-C7-O8 173°; C4-C7-O8-H19 64°; hydrogen bond O5-H···O8 2.17 Å   0.00
2          C1-N2-C4-O5 -55°; N2-C4-O5-H15 -148°; N2-C4-O6-H16 -83°; N2-C4-C7-O8 60°; C4-C7-O8-H19 -50°; hydrogen bond O6-H···O8 2.23 Å  0.58
3          C1-N2-C4-O5 166°; N2-C4-O5-H15 -35°; N2-C4-O6-H16 167°; N2-C4-C7-O8 175°; C4-C7-O8-H19 -55°; hydrogen bond O6-H···O8 2.26 Å  1.19
4          C1-N2-C4-O5 173°; N2-C4-O5-H15 -39°; N2-C4-O6-H16 44°; N2-C4-C7-O8 67°; C4-C7-O8-H19 55°                                     2.13
5          C1-N2-C4-O5 -177°; N2-C4-O5-H15 -171°; N2-C4-O6-H16 43°; N2-C4-C7-O8 73°; C4-C7-O8-H19 49°                                   2.57